**Acidities, calculated (isolated molecules, 298.15 K, ±1.8 kJ/mol)**

**O=COCCCO**

ion formed: atom | deprotonation enthalpy (kJ/mol)
O=COCCC[O-]: O | 1551

**O=COC[N+](=O)[O-]**

O=CO[CH-][N+](=O)[O-]: C | 1451

**C#CCCOCOCC(C)=O**

C#CCCOCOCC([CH2-])=O: C | 1506
C#CCCOCO[CH-]C(C)=O: C | 1508
[C-]#CCCOCOCC(C)=O: C | 1557